Calculated positions (Å), relaxed positions (Å), forces (kJ/mol/Å, ±0.9) and work on the way back, half of force times distance (kJ/mol), distorted molecules. Atoms in the order of the SMILES, hydrogens last

## CC(C)(C)/C=C(\F)C1CC1

atom x y z x0 y0 z0 Fx Fy Fz work
C1 2.059 -0.641 0.557 2.067 -0.636 0.563 129.2 90.2 5.1 0.8
C2 0.754 -0.394 1.248 0.718 -0.402 1.249 -219.6 -46.6 10.5 4.1
C3 0.334 -1.681 2.007 0.322 -1.668 2.008 -53.3 116.4 -41.4 1.1
C4 0.800 0.792 2.257 0.839 0.754 2.246 221.8 -146.6 -56.4 7.4
C5 -0.371 -0.136 0.206 -0.353 -0.111 0.219 272.1 190.9 58.9 5.2
C6 -0.371 0.896 -0.635 -0.372 0.894 -0.653 -93.6 -65.1 -95.1 1.0
F7 0.620 1.790 -0.665 0.631 1.810 -0.646 53.6 42.1 19.7 0.9
C8 -1.367 1.166 -1.716 -1.362 1.185 -1.700 -11.7 113.4 152.5 2.3
C9 -1.113 0.719 -3.098 -1.075 0.731 -3.110 156.7 88.7 -236.5 4.9
C10 -2.167 0.059 -2.309 -2.169 0.081 -2.313 -28.2 -5.3 8.0 0.0
H11 2.030 -1.476 -0.141 2.007 -1.482 -0.123 -8.3 -3.0 9.8 0.2
H12 2.416 0.257 0.018 2.379 0.241 0.000 -30.8 -42.5 9.4 0.8
H13 2.825 -0.819 1.326 2.831 -0.856 1.310 -8.7 -24.7 -22.1 0.6
H14 -0.608 -1.520 2.518 -0.626 -1.529 2.530 -24.0 9.6 9.0 0.2
H15 1.047 -1.921 2.748 1.082 -1.919 2.748 90.4 -34.1 76.2 1.5
H16 0.195 -2.519 1.353 0.218 -2.515 1.329 9.4 -42.0 -47.0 0.6
H17 1.593 0.541 3.014 1.592 0.516 2.999 -77.5 33.5 -44.8 0.0
H18 -0.137 0.926 2.725 -0.110 0.925 2.753 -89.6 24.4 46.2 -0.6
H19 1.131 1.661 1.713 1.132 1.676 1.747 -11.1 46.9 7.3 0.5
H20 -1.192 -0.742 0.152 -1.202 -0.781 0.166 -179.2 -154.4 1.0 3.9
H21 -1.866 2.144 -1.588 -1.844 2.149 -1.605 22.6 -63.7 -18.7 0.2
H22 -1.327 1.433 -3.963 -1.348 1.395 -3.915 2.6 -112.7 136.8 5.4
H23 -0.163 0.178 -3.251 -0.169 0.165 -3.262 -66.9 21.0 7.8 0.0
H24 -3.177 0.290 -2.557 -3.192 0.302 -2.574 -50.5 -5.6 -5.1 0.4
H25 -1.965 -0.935 -1.968 -1.994 -0.924 -1.960 -5.6 -30.9 8.7 -0.1

Sum of the work: 41.4 kJ/mol. Energy above the relaxed shape: 41.1 kJ/mol

## CP(C)N[C@H](C(=O)O)[C@@H]1CO1

atom x y z x0 y0 z0 Fx Fy Fz work
C1 -0.442 -2.745 1.260 -0.487 -2.722 1.279 0.0 182.3 221.0 4.2
P2 -0.971 -0.929 1.210 -0.897 -0.936 1.223 187.7 -74.3 -60.5 6.8
C3 0.167 -0.407 2.565 0.227 -0.378 2.561 111.4 111.4 53.6 4.9
N4 -0.018 -0.493 -0.199 -0.067 -0.508 -0.190 -264.2 42.6 218.7 7.1
C5 -0.598 0.522 -1.037 -0.580 0.439 -1.128 36.4 -374.9 -369.6 32.7
C6 -0.051 0.157 -2.511 -0.023 0.145 -2.506 35.9 126.6 91.9 0.0
O7 0.903 -0.557 -2.693 0.892 -0.599 -2.738 -88.7 27.9 -39.7 0.8
O8 -0.682 0.906 -3.477 -0.653 0.858 -3.457 -60.8 -25.0 273.7 2.5
C9 -0.242 1.888 -0.752 -0.253 1.895 -0.801 -84.2 81.7 -188.9 5.4
C10 0.916 2.227 -0.023 0.923 2.242 -0.011 196.9 233.8 -4.5 2.4
O11 -0.309 2.214 0.565 -0.391 2.249 0.567 -281.5 59.7 296.0 12.9
H12 -0.786 -3.060 2.286 -0.796 -3.135 2.239 55.1 -10.3 -101.6 2.5
H13 -1.011 -3.219 0.525 -1.024 -3.245 0.489 -49.8 -110.1 -112.6 3.8
H14 0.658 -2.819 1.154 0.584 -2.894 1.156 -69.3 -17.4 0.2 3.2
H15 -0.148 -0.775 3.577 -0.127 -0.771 3.515 28.8 24.3 -93.0 3.2
H16 1.251 -0.683 2.356 1.251 -0.723 2.399 -127.4 -16.5 25.6 0.9
H17 0.220 0.719 2.594 0.210 0.709 2.604 -41.4 -100.3 7.9 0.7
H18 0.829 -0.992 -0.361 0.814 -0.925 -0.452 42.1 22.3 -76.4 3.9
H19 -1.702 0.377 -1.204 -1.669 0.364 -1.182 79.0 26.1 81.8 2.0
H20 -0.328 0.685 -4.301 -0.216 0.648 -4.293 102.3 -59.2 -204.1 6.0
H21 -0.632 2.612 -1.444 -0.652 2.623 -1.499 -23.5 28.9 -21.5 1.0
H22 1.529 1.500 0.360 1.561 1.446 0.349 166.2 -156.5 44.2 6.6
H23 1.283 3.248 -0.067 1.373 3.218 -0.127 49.0 -23.1 -42.4 3.8

Sum of the work: 117.4 kJ/mol. Energy above the relaxed shape: 116.7 kJ/mol

## CC(=O)OC(O)(O)CB(O)O

atom x y z x0 y0 z0 Fx Fy Fz work
C1 -0.877 -2.390 -1.692 -0.836 -2.368 -1.657 358.3 317.0 -1.8 10.8
C2 -0.133 -1.970 -0.400 -0.123 -1.950 -0.411 -120.0 250.9 -222.7 3.1
O3 0.156 -2.669 0.495 0.208 -2.694 0.480 49.7 -114.5 118.8 1.8
O4 0.121 -0.523 -0.406 0.117 -0.624 -0.419 -201.7 -400.7 -288.5 22.5
C5 0.548 -0.034 0.732 0.637 -0.014 0.774 386.8 277.2 248.1 25.2
O6 1.697 -0.651 1.219 1.730 -0.674 1.276 -3.5 -397.4 70.4 6.5
O7 -0.391 -0.105 1.704 -0.443 -0.061 1.689 -448.7 -13.7 -297.1 13.6
C8 0.963 1.420 0.458 1.003 1.397 0.395 137.5 -60.4 -235.8 10.9
B9 -0.181 2.306 -0.194 -0.208 2.281 -0.118 -198.3 -537.7 588.6 31.8
O10 -1.483 2.143 0.313 -1.485 2.129 0.320 58.3 -198.5 67.1 1.6
O11 0.115 3.230 -0.955 0.070 3.267 -1.015 481.9 241.7 -328.3 3.5
H12 -0.839 -3.424 -1.724 -0.915 -3.448 -1.683 -34.2 -175.0 -28.2 2.8
H13 -0.245 -1.893 -2.541 -0.301 -2.000 -2.529 -126.8 -104.9 125.5 9.9
H14 -1.816 -1.912 -1.667 -1.829 -1.920 -1.664 -119.6 18.0 -12.1 0.7
H15 1.439 -1.696 1.376 1.473 -1.607 1.339 82.0 373.3 -60.6 19.1
H16 -0.016 -0.142 2.509 -0.057 -0.114 2.567 206.9 -11.9 390.0 6.9
H17 1.816 1.321 -0.330 1.797 1.361 -0.348 -120.6 29.4 136.3 0.5
H18 1.395 1.913 1.329 1.429 1.863 1.288 -12.5 -24.3 10.6 0.2
H19 -1.493 1.297 0.905 -1.547 1.404 0.950 -0.7 229.5 -140.6 9.1
H20 -0.585 3.731 -1.160 -0.717 3.773 -1.231 -374.7 301.9 -139.9 36.0

Sum of the work: 216.6 kJ/mol. Energy above the relaxed shape: 211.0 kJ/mol

## C=C[C@H](C=O)S/C=C/[C@H]1CO1

atom x y z x0 y0 z0 Fx Fy Fz work
C1 -0.141 2.349 1.829 -0.311 2.371 1.884 -746.3 213.4 491.4 79.3
C2 -0.907 2.295 0.807 -0.998 2.408 0.742 -467.0 218.7 -614.3 53.6
C3 -0.327 2.112 -0.638 -0.383 2.100 -0.577 92.9 -251.9 195.0 4.9
C4 -0.683 3.117 -1.670 -0.686 3.120 -1.655 635.4 -373.9 -296.8 -3.7
O5 -1.422 3.932 -1.430 -1.503 3.998 -1.537 -529.9 562.9 85.2 35.5
S6 -0.978 0.460 -1.435 -0.998 0.511 -1.262 17.2 176.5 30.9 7.0
C7 -0.244 -0.557 -0.299 -0.159 -0.589 -0.192 175.6 -258.6 346.5 30.1
C8 0.390 -1.760 -0.648 0.326 -1.764 -0.602 -214.3 548.5 520.7 17.7
C9 0.989 -2.611 0.292 0.901 -2.741 0.335 25.5 -402.8 156.2 28.4
C10 0.860 -4.104 0.090 0.857 -4.177 0.048 89.0 43.0 -310.1 4.8
O11 2.096 -3.452 -0.238 2.064 -3.441 -0.131 -13.8 149.6 150.0 9.1
H12 0.757 2.077 1.918 0.745 2.136 1.897 681.2 -186.0 28.4 -9.9
H13 -0.733 2.577 2.841 -0.785 2.587 2.830 164.6 -38.0 -201.1 -3.4
H14 -2.097 2.741 0.655 -2.051 2.653 0.732 336.4 -154.1 121.3 19.2
H15 0.778 2.038 -0.387 0.702 2.004 -0.505 -91.3 -17.3 -131.0 11.5
H16 -0.013 3.130 -2.761 -0.109 2.991 -2.586 -152.6 -49.5 241.0 31.9
H17 -0.296 -0.267 0.924 -0.128 -0.299 0.853 12.5 -64.7 -343.3 14.3
H18 0.381 -1.986 -1.581 0.305 -2.042 -1.648 28.4 -163.4 -571.2 22.6
H19 0.901 -2.516 1.396 0.957 -2.430 1.372 76.8 99.5 -88.3 7.5
H20 0.541 -4.448 -0.921 0.386 -4.514 -0.866 -79.7 -14.2 131.1 10.3
H21 0.980 -4.795 0.889 0.864 -4.881 0.870 -40.4 -37.8 58.6 3.4

Sum of the work: 374.0 kJ/mol. Energy above the relaxed shape: 385.5 kJ/mol